Enthalpies of isomers, computed (gas phase, 298.15 K)

C11H10O3 (±1 kJ/mol):

isomer                            enthalpy above the lowest of these (kJ/mol)
C=C/C=C(/C(=O)c1ccco1)[C@@H]1CO1  0.0
C=C/C=C(\C(=O)c1ccco1)[C@@H]1CO1  0.9

C15H17N (±1.1 kJ/mol):

isomer                                   enthalpy above the lowest of these (kJ/mol)
C#C[C@@H]1CC[C@H]2Cc3cccnc3[C@@]2(C)C1   0.0
C#C[C@@H]1CC[C@@H]2Cc3cccnc3[C@]2(C)C1   2.3
C#C[C@@H]1CC[C@H]2Cc3cccnc3[C@]2(C)C1    18.6
C#C[C@@H]1CC[C@@H]2Cc3cccnc3[C@@]2(C)C1  26.7

C7H12O3 (±0.8 kJ/mol):

isomer            enthalpy above the lowest of these (kJ/mol)
COCC/C=C\OC(C)=O  0.0
COCC/C=C/OC(C)=O  1.0

C13H15NOSi (±1.1 kJ/mol):

isomer                                 enthalpy above the lowest of these (kJ/mol)
C=C[C@@H](OC/C=C/[SiH3])c1ccc(C#N)cc1  0.0
C=C[C@@H](OC/C=C\[SiH3])c1ccc(C#N)cc1  2.3

C6H12F3NO2S (±2 kJ/mol):

isomer                     enthalpy above the lowest of these (kJ/mol)
CC(C)CS(=O)(=O)NCC(F)(F)F  0.0
CC(C)CNS(=O)(=O)CC(F)(F)F  14.1

C7H9F3O (±2 kJ/mol):

isomer                   enthalpy above the lowest of these (kJ/mol)
FC(F)(F)O[C@@H]1CC=CCC1  0.0
C=CC/C=C/COC(F)(F)F      100.6

C8H17NO (±0.8 kJ/mol):

isomer             enthalpy above the lowest of these (kJ/mol)
COC/C=N/CC(C)(C)C  0.0
COC/C=N\CC(C)(C)C  11.7

C7H8N2 (±0.8 kJ/mol):

isomer            enthalpy above the lowest of these (kJ/mol)
CC#C/C(CC#N)=N\C  0.0
CC#C/C(CC#N)=N/C  20.9